Conformers (computed, gas phase, atoms numbered as in the SMILES, hydrogens last, ±0.4 kJ/mol)

**CC(C)c1nccc(-c2ccc(C#N)cc2)n1**

conformer	shape	energy above the lowest (kJ/mol)
1	C1-C2-C4-N5 -115°; C7-C8-C9-C10 -158°	0.00
2	C1-C2-C4-N5 -56°; C7-C8-C9-C10 -21°	0.13
3	C1-C2-C4-N5 132°; C7-C8-C9-C10 -154°	0.19
4	C1-C2-C4-N5 134°; C7-C8-C9-C10 -20°	0.36

**CN(/C=C/C#N)CC(N)=O**

conformer	shape	energy above the lowest (kJ/mol)
1	C1-N2-C3-C4 -2°; C1-N2-C7-C8 -73°; N2-C7-C8-N9 -19°; C7-C8-N9-H18 -173°	0.00
2	C1-N2-C3-C4 159°; C1-N2-C7-C8 135°; N2-C7-C8-N9 -24°; C7-C8-N9-H18 174°	1.64
3	C1-N2-C3-C4 5°; C1-N2-C7-C8 -76°; N2-C7-C8-N9 -19°; C7-C8-N9-H18 -5°	1.71
4	C1-N2-C3-C4 177°; C1-N2-C7-C8 -98°; N2-C7-C8-N9 -2°; C7-C8-N9-H18 -172°	2.72
5	C1-N2-C3-C4 -8°; C1-N2-C7-C8 -68°; N2-C7-C8-N9 173°; C7-C8-N9-H18 175°	5.18

**CN(/C=C\C#N)CC(N)=O**

conformer	shape	energy above the lowest (kJ/mol)
1	C1-N2-C3-C4 -171°; C1-N2-C7-C8 82°; N2-C7-C8-N9 136°; C7-C8-N9-H18 -26°; hydrogen bond N9-H···N6 2.23 Å	0.00
2	C1-N2-C3-C4 3°; C1-N2-C7-C8 -76°; N2-C7-C8-N9 -17°; C7-C8-N9-H18 -4°	11.34
3	C1-N2-C3-C4 166°; C1-N2-C7-C8 -75°; N2-C7-C8-N9 -29°; C7-C8-N9-H18 -168°	12.26
4	C1-N2-C3-C4 6°; C1-N2-C7-C8 -78°; N2-C7-C8-N9 -17°; C7-C8-N9-H18 0°	12.61

**O=[N+]([O-])[C@H]1CSCS1**

conformer	shape	energy above the lowest (kJ/mol)
1	O1-N2-C4-C5 139°	0.00
2	O1-N2-C4-C5 -106°	0.13

**C1=C[C@H](C2CC2)CCC1**

conformer	shape	energy above the lowest (kJ/mol)
1	C2-C3-C4-C5 83°	0.00
2	C2-C3-C4-C5 154°	2.13
3	C2-C3-C4-C5 -36°	5.21
4	C2-C3-C4-C5 37°	5.59
5	C2-C3-C4-C5 -109°	12.14

**CN(/C=C/C(C)(C)C)COc1ccccc1**

conformer	shape	energy above the lowest (kJ/mol)
1	C1-N2-C3-C4 7°; C3-C4-C5-C6 -121°; C1-N2-C9-O10 65°; N2-C9-O10-C11 74°; C9-O10-C11-C12 -122°	0.00
2	C1-N2-C3-C4 -7°; C3-C4-C5-C6 -120°; C1-N2-C9-O10 -61°; N2-C9-O10-C11 -68°; C9-O10-C11-C12 -59°	0.04
3	C1-N2-C3-C4 9°; C3-C4-C5-C6 122°; C1-N2-C9-O10 68°; N2-C9-O10-C11 -177°; C9-O10-C11-C12 177°	1.71
4	C1-N2-C3-C4 -8°; C3-C4-C5-C6 122°; C1-N2-C9-O10 -68°; N2-C9-O10-C11 -179°; C9-O10-C11-C12 -2°	1.84